## Conformers of N#C[C@](N)(CCl)C1CCC1, calculated (isolated molecules, atoms numbered as in the SMILES, hydrogens last, from a machine-learned potential, ±0.4 kJ/mol)

conformer: shape | relative energy (kJ/mol)
1: C2-C3-N4-H11 51°; C2-C3-C5-Cl6 63°; C2-C3-C7-C8 -70° | 0.0
2: C2-C3-N4-H11 -176°; C2-C3-C5-Cl6 179°; C2-C3-C7-C8 -54° | 1.4
3: C2-C3-N4-H11 59°; C2-C3-C5-Cl6 61°; C2-C3-C7-C8 48° | 1.6
4: C2-C3-N4-H11 -168°; C2-C3-C5-Cl6 178°; C2-C3-C7-C8 -161° | 7.8
5: C2-C3-N4-H11 -175°; C2-C3-C5-Cl6 65°; C2-C3-C7-C8 -64° | 8.0